Calculated binding of pairs of molecules (isolated molecules, best geometry found, against the relaxed molecules far apart, ±0.1 kcal/mol)

pair: binding energy (kcal/mol); closest contact
C/N=C(/N)CO with CSC (dimethyl sulfide): 8.6; H···S 2.40 Å
C=C(C)[SiH2]CCl with Cc1ccccc1 (toluene): 5.7; H···H 2.61 Å
C#C/C=N/C with O (water): 6.5; N···H 1.97 Å
[SiH3]c1ccon1 with Nc1ccccc1 (aniline): 7.4; N···H 2.31 Å
C=CC#N (acrylonitrile) with CNC(C)=O (N-methylacetamide): 7.5; H···O 2.18 Å
F[C@@H]1C=CCC1 with C#C (acetylene): 3.6; F···H 2.19 Å